**Computed reaction enthalpies from bond strengths (isolated molecules, 298.15 K, bond dissociation enthalpies in kJ/mol, from a machine-learned potential, ±2 kJ/mol)**

COCC1COC(=O)C1CO + ammonia (N) → COCC1COC(=O)C1CN + water (O)
Broken: C-O in COCC1COC(=O)C1CO 404.6, N-H in ammonia (N) 448.6
Formed: C-N in COCC1COC(=O)C1CN 365.1, O-H in water (O) 496.4
ΔH = 853.2 - 861.5 = -8.3 kJ/mol